# Geometry, calculated (isolated molecules, Å, at the energy minimum)

45
C15H22F5NOS
H 2.144 0.381 -1.996
H 0.696 -0.491 -2.474
H -1.605 0.859 1.118
H -2.361 -1.468 -0.643
F 2.536 -0.278 3.454
C -0.535 -0.621 -0.005
H -3.647 -0.746 -2.881
H -4.318 -0.464 -1.275
H 2.669 2.204 0.039
C -1.149 -0.116 1.302
H -0.400 1.995 -0.004
H 1.858 -1.252 -1.381
F 1.448 1.431 4.280
S -0.225 2.157 -2.245
C -2.369 0.439 -1.592
H -2.518 1.158 -0.784
H -4.316 0.835 -2.472
C -3.746 -0.008 -2.083
H -1.965 -0.778 1.587
C 0.676 0.265 -0.431
C -0.138 -0.006 2.432
H 4.382 -0.256 0.689
H -2.330 1.817 -3.250
C 1.701 0.350 0.740
H -0.621 0.403 3.318
F -0.877 -3.549 -0.868
H 2.900 1.601 2.932
C 1.382 -0.312 -1.650
O 0.120 -1.908 0.272
F 0.289 -3.959 0.887
H 0.703 1.902 1.868
H 0.232 -0.998 2.692
C 2.051 0.958 3.152
H -1.322 0.386 -3.469
C -1.615 -0.801 -1.077
H 4.965 1.398 0.103
H -1.197 -1.330 -1.933
C -0.526 -3.071 0.334
N 0.208 1.626 -0.715
C -1.648 1.134 -2.743
F -1.648 -3.035 1.069
C 4.143 0.755 0.382
C 2.884 1.188 0.351
H 2.047 -0.666 0.939
C 1.042 0.872 2.028

Structure: C=C[C@H]1[C@H](C(F)F)CC[C@@]2(OC(F)(F)F)C[C@H](C)CSN[C@@]12C

34
C12H15BrN4OS
H -1.506 0.036 1.648
Br 0.088 -2.969 -1.563
C -2.519 0.076 -0.237
H 0.219 2.349 1.756
N -0.344 2.809 -1.598
N 0.388 -0.357 4.440
C 0.746 1.486 1.349
C 2.837 -0.865 -0.799
H 0.266 -0.546 -3.235
C -0.244 1.974 -0.804
H -1.395 -1.129 -3.323
H -2.636 -1.770 -1.375
O 1.980 1.961 0.895
C 1.733 -0.170 -1.070
N 1.899 -0.371 2.524
C -1.582 0.698 0.783
H -1.964 1.653 1.145
H -1.056 0.491 -2.700
H 0.564 -1.078 0.450
H -1.870 -1.919 0.199
C -0.597 -1.123 -1.334
H 2.493 1.214 0.565
C 0.919 0.512 2.487
H 3.759 -0.675 -1.331
H 1.761 0.607 -1.826
H 2.841 -1.643 -0.048
N 0.065 0.533 3.556
C -1.964 -1.272 -0.677
C 0.410 -0.403 -0.396
H -2.649 0.745 -1.090
S 1.728 -1.169 3.917
C -0.698 -0.536 -2.733
H -3.503 -0.063 0.210
C -0.168 0.914 0.214

Structure: C=C[C@H]1[C@](C#N)([C@H](O)c2nnsn2)CCC[C@]1(C)Br

34
C12H15BrN4OS
C 3.108 -0.060 0.509
H -2.460 1.097 0.069
C -1.764 0.260 0.015
H 0.679 -0.916 0.749
H -1.307 -2.491 -2.012
S -1.197 0.026 4.516
H 0.437 -1.652 -3.429
N 0.666 -0.059 2.991
H 2.274 0.892 -1.157
C -1.090 -1.806 -1.192
H 1.743 -0.636 -2.820
C -0.028 1.640 1.266
O -0.809 2.807 1.289
H -1.988 -0.053 -2.106
H 1.019 1.939 1.233
C 0.357 -1.338 -1.311
H 2.969 -0.719 1.355
Br 1.471 -2.947 -1.001
C 0.685 -0.865 -2.718
N -0.129 2.480 -2.036
N 0.270 -0.605 4.097
C -0.328 0.803 -0.021
H -1.882 -0.330 0.927
C -0.246 0.849 2.527
H 4.090 0.366 0.358
C 0.721 -0.344 -0.179
C -2.059 -0.629 -1.182
H -1.207 -2.367 -0.263
C -0.215 1.754 -1.140
H -1.587 2.639 1.830
C 2.107 0.219 -0.323
N -1.335 1.020 3.251
H 0.117 0.027 -2.974
H -3.081 -1.001 -1.119

Structure: C=C[C@H]1[C@](C#N)([C@@H](O)c2nnsn2)CCC[C@]1(C)Br

34
C12H15BrN4OS
N 0.760 -4.630 2.092
H -0.534 3.629 0.553
C -1.695 0.877 -0.148
H -1.147 3.206 -1.050
H 0.385 4.081 -0.889
H -3.763 1.046 0.204
C 0.512 1.994 -0.401
H 1.766 -0.126 -2.853
H -0.028 1.494 -2.392
C 0.895 1.533 -1.802
H -2.668 1.246 1.683
H -0.258 -0.983 -1.706
S 0.625 -5.107 0.518
C 1.579 -0.632 1.106
H -0.321 1.205 1.424
N -0.015 -3.732 -0.045
C 0.684 -0.883 -1.161
H -0.461 -1.515 2.852
H -1.534 -1.537 0.294
H 2.525 0.221 -1.310
H 1.530 2.290 -2.261
C 1.564 0.169 -1.824
C -0.245 3.312 -0.448
C -0.103 -2.926 0.995
C -0.649 -1.526 0.929
C -2.766 1.072 0.620
H 1.168 -1.857 -1.189
N 2.497 -0.894 1.761
O -1.049 -1.104 2.207
N 0.323 -3.417 2.198
Br 2.181 2.400 0.581
H -1.834 0.689 -1.207
C -0.280 0.914 0.375
C 0.356 -0.512 0.295

Structure: C=C[C@H]1[C@@](C#N)([C@H](O)c2nnsn2)CCC[C@]1(C)Br